## Proton affinities of C=C(O)CCc1ccccc1, computed (gas phase, 298.15 K, from a machine-learned potential, ±0.5 kcal/mol)

ion formed: atom, proton affinity (kcal/mol)
C=C([OH2+])CCc1ccccc1: O, 192.5